Proton affinities of C#CC1CCC(N)CC1, calculated (isolated molecules, 298.15 K, ±0.02 eV)

ion formed,atom,proton affinity (eV)
C#CC1CCC([NH3+])CC1,N,9.659